**Reaction enthalpies from bond strengths, calculated (isolated molecules, 298.15 K, bond dissociation enthalpies in kcal/mol, ±0.5 kcal/mol)**

CC=NC(C)=O + CCl (chloromethane) → CC (ethane) + CC(=O)N=CCl: ΔH 0.1 kcal/mol
  broken: C-C in CC=NC(C)=O 92.9, C-Cl in CCl (chloromethane) 83.6
  formed: C-C in CC (ethane) 90.0, C-Cl in CC(=O)N=CCl 86.4

CCC(=O)N=CN + O (water) → CO (methanol) + CC(=O)N=CN: ΔH 15.0 kcal/mol
  broken: C-C in CCC(=O)N=CN 84.8, O-H in O (water) 118.6
  formed: C-O in CO (methanol) 91.8, C-H in CC(=O)N=CN 96.6

CCC=NC(=O)CC#N + Br (hydrogen bromide) → CCBr (bromoethane) + C=NC(=O)CC#N: ΔH 11.2 kcal/mol
  broken: C-C in CCC=NC(=O)CC#N 94.2, Br-H in Br (hydrogen bromide) 87.2
  formed: C-Br in CCBr (bromoethane) 70.9, C-H in C=NC(=O)CC#N 99.3

CCC=NC(=O)CO + F (hydrogen fluoride) → CF (fluoromethane) + CC=NC(=O)CO: ΔH 14.1 kcal/mol
  broken: C-C in CCC=NC(=O)CO 79.1, F-H in F (hydrogen fluoride) 136.3
  formed: C-F in CF (fluoromethane) 110.3, C-H in CC=NC(=O)CO 91.0